Relaxed molecules, calculated positions (Å). Atoms in no particular order

atom x y z
C1 -1.313 -1.304 -0.668
O2 -0.927 -0.333 1.457
H3 -0.766 0.518 1.878
C4 1.017 1.292 0.156
H5 2.419 1.497 -1.433
H6 3.048 0.710 0.008
H7 -1.152 -1.250 -1.737
H8 2.776 2.470 0.021
H9 -2.034 -2.408 0.963
C10 -1.881 -2.364 -0.104
C11 -0.868 -0.104 0.098
H12 -1.445 0.783 -0.176
C13 2.409 1.518 -0.345
O14 0.493 0.159 -0.335
O15 0.423 2.021 0.918
H16 -2.197 -3.205 -0.704

SMILES: C=C[C@@H](O)OC(C)=O


atom x y z
C1 2.078 0.172 2.083
C2 3.946 -0.510 0.534
H3 1.767 0.960 2.770
O4 -4.425 -1.027 -3.398
C5 -3.666 0.582 -0.330
C6 -2.577 0.790 0.502
H7 -2.703 1.370 1.407
O8 -5.701 0.083 -2.044
N9 -4.621 -0.386 -2.375
C10 -1.319 0.259 0.203
H11 -4.642 0.983 -0.104
H12 -2.142 -1.261 -2.737
C13 -3.480 -0.164 -1.483
H14 4.099 0.898 2.118
H15 3.169 1.462 0.734
H16 4.253 -1.404 1.069
H17 -0.391 1.259 1.887
H18 4.507 -1.297 -1.340
C19 3.370 0.594 1.364
C20 -1.171 -0.482 -0.977
H21 3.791 0.406 -1.356
H22 -0.204 -0.880 -1.247
H23 1.169 -0.901 0.392
C24 0.971 -0.129 1.127
C25 4.087 -0.468 -0.790
C26 -2.245 -0.698 -1.823
C27 -0.208 0.504 1.129
H28 2.291 -0.716 2.687

SMILES: C=CCC/C=C/c1ccc([N+](=O)[O-])cc1


atom x y z
H1 1.350 0.758 2.370
O2 -0.008 -1.583 -0.988
C3 -0.990 0.187 0.383
H4 1.216 1.234 -1.007
H5 -0.699 0.407 -2.435
F6 0.672 -3.017 -2.441
C7 0.579 -0.013 2.299
H8 -0.861 1.639 1.994
F9 0.967 -3.489 -0.362
H10 1.755 -1.674 1.265
C11 0.914 -1.001 1.217
H12 -1.409 2.030 -2.392
H13 0.811 2.131 0.468
N14 -0.862 1.337 -0.511
H15 0.521 -0.490 3.276
F16 2.165 -1.972 -1.297
H17 -1.577 0.103 2.456
C18 -0.787 0.562 1.864
C19 0.048 -0.892 0.211
C20 0.942 -2.500 -1.256
H21 0.451 2.829 -1.110
H22 -1.989 -0.218 0.211
C23 -1.345 1.081 -1.859
H24 -2.342 0.647 -1.813
C25 0.476 1.901 -0.542

SMILES: CN(C)[C@@H]1CCC=C1OC(F)(F)F


atom x y z
C1 1.197 1.940 -0.225
O2 -1.120 0.622 -1.076
H3 0.488 2.573 -0.751
H4 -1.647 -0.849 1.048
N5 -1.416 -2.307 -0.402
O6 -1.755 -3.332 0.156
C7 0.535 0.830 0.567
H8 -0.209 1.306 1.216
C9 -0.172 -0.142 -0.363
H10 -0.108 -1.737 1.109
H11 -1.512 0.031 -1.727
C12 -0.818 -1.238 0.458
F13 1.906 2.710 0.654
F14 2.085 1.438 -1.112
O15 1.479 0.098 1.308
H16 2.045 0.720 1.773
H17 0.571 -0.579 -1.033
O18 -1.546 -2.085 -1.601

SMILES: O=[N+]([O-])C[C@@H](O)[C@@H](O)C(F)F


atom x y z
C1 0.031 -0.261 0.119
H2 0.445 -3.413 0.022
H3 1.427 3.966 -0.908
C4 -1.627 -0.726 1.618
C5 0.909 3.291 -0.242
N6 1.081 -0.698 -0.684
C7 -1.232 1.543 1.039
C8 0.429 -3.083 -1.013
C9 1.389 -1.947 -1.204
C10 0.521 2.081 -0.654
H11 -0.591 -2.779 -1.230
C12 -1.948 0.610 1.779
O13 2.425 -2.063 -1.826
H14 0.727 3.628 0.769
N15 -0.648 -1.162 0.818
C16 -0.226 1.127 0.178
H17 -1.472 2.597 1.097
H18 0.746 -3.884 -1.673
H19 -2.166 -1.494 2.156
H20 1.773 -0.010 -0.936
H21 0.751 1.771 -1.668
H22 -2.744 0.909 2.444

SMILES: C=Cc1cccnc1NC(C)=O


atom x y z
C1 2.422 -2.537 0.092
H2 -2.840 3.772 -1.047
H3 0.695 2.489 -0.213
C4 1.218 -2.484 -0.476
C5 -0.101 1.755 -0.272
N6 0.153 -1.943 1.655
H7 1.256 0.165 -0.505
C8 0.216 0.465 -0.435
C9 -0.054 -2.176 0.254
C10 -1.469 2.282 -0.166
H11 -0.747 -3.011 0.134
H12 2.552 -2.393 1.155
H13 -1.053 4.141 -1.274
H14 -0.732 -1.773 2.114
H15 -2.261 1.553 -0.038
C16 -1.817 3.582 -0.748
H17 1.105 -2.650 -1.539
H18 3.298 -2.756 -0.500
H19 0.720 -1.116 1.794
O20 -1.609 3.454 0.656
S21 -0.954 -0.820 -0.644

SMILES: C=C[C@@H](N)S/C=C\[C@@H]1CO1